# Reaction enthalpies from bond strengths, computed (isolated molecules, 298.15 K, bond dissociation enthalpies in kcal/mol, ±0.4 kcal/mol)

CCCC(C)C1CC1 + Br (hydrogen bromide) -> CCCBr + CCC1CC1 (ethylcyclopropane)
Broken: C-C in CCCC(C)C1CC1 85.8, Br-H in Br (hydrogen bromide) 87.2
Formed: C-Br in CCCBr 71.4, C-H in CCC1CC1 (ethylcyclopropane) 96.9
ΔH = 173.0 - 168.3 = 4.7 kcal/mol

SC1CC1 (mercaptocyclopropane) + ClCl (chlorine) -> SC1CC1Cl + Cl (hydrogen chloride)
Broken: C-H in SC1CC1 (mercaptocyclopropane) 108.4, Cl-Cl in ClCl (chlorine) 57.8
Formed: C-Cl in SC1CC1Cl 91.0, H-Cl in Cl (hydrogen chloride) 103.0
ΔH = 166.2 - 194.0 = -27.8 kcal/mol